Computed geometry and vibrations of N#CC/C=N\C(=O)CCl, C5H5ClN2O (gas phase, Å, at the energy minimum)

14
N#CC/C=N\C(=O)CCl C5H5ClN2O
N 3.458 0.892 -0.320
C 2.330 0.951 -0.561
C 0.896 1.038 -0.831
C 0.129 1.270 0.451
N -0.892 0.630 0.836
C -1.457 -0.399 0.074
O -2.128 -0.202 -0.910
C -1.249 -1.779 0.656
Cl 0.487 -2.179 0.598
H 0.720 1.884 -1.498
H 0.561 0.136 -1.337
H 0.491 2.073 1.087
H -1.558 -1.812 1.697
H -1.788 -2.504 0.058

Harmonic vibrations (cm^-1): 21, 53, 75, 126, 161, 208, 297, 348, 419, 481, 526, 649, 683, 799, 813, 866, 950, 969, 1000, 1071, 1141, 1241, 1256, 1288, 1321, 1428, 1453, 1471, 1740, 1768, 2303, 3061, 3108, 3126, 3139, 3190
Zero-point energy: 255 kJ/mol
Entropy at 298.15 K (vibrations below 60 cm^-1 counted as 60): 409.3 J/(mol K)
Rotational constants (GHz): 1.870, 1.031, 0.756